# Effects of one substituent (calculated, isolated molecules, 298.15 K, ±0.02 eV)

## Bond dissociation enthalpy

| substituent | molecule | product | bond dissociation enthalpy (eV) |
| --- | --- | --- | --- |
| H | trimethyl phosphate, COP(=O)(OC)OC | [CH3] + COP([O])(=O)OC | 3.897 |
| ethynyl | C#CCOP(=O)(OC)OC | C#CCOP([O])(=O)OC + [CH3] | 3.928 |
| methylsulfinyl | COP(=O)(OC)OCS(C)=O | [CH3] + COP([O])(=O)OCS(C)=O | 3.944 |
| fluoromethyl | COP(=O)(OC)OCCF | [CH3] + COP([O])(=O)OCCF | 3.984 |
| methoxycarbonyl | COC(=O)COP(=O)(OC)OC | COC(=O)COP([O])(=O)OC + [CH3] | 4.002 |

| substituent | molecule | product | bond dissociation enthalpy (eV) |
| --- | --- | --- | --- |
| phenyl | O=C(Cc1ccccc1)Nc1cccc(CO)c1 | O=[C]Nc1cccc(CO)c1 + [CH2]c1ccccc1 | 3.319 |
| formyl | O=CCC(=O)Nc1cccc(CO)c1 | [CH2]C=O + O=[C]Nc1cccc(CO)c1 | 3.506 |
| amino | NCC(=O)Nc1cccc(CO)c1 | [CH2]N + O=[C]Nc1cccc(CO)c1 | 3.596 |
| nitro | O=C(C[N+](=O)[O-])Nc1cccc(CO)c1 | O=[C]Nc1cccc(CO)c1 + [CH2][N+](=O)[O-] | 3.681 |
| methyl | CCC(=O)Nc1cccc(CO)c1 | [CH2]C + O=[C]Nc1cccc(CO)c1 | 3.774 |

## Proton affinity

| substituent | molecule | product | proton affinity (eV) |
| --- | --- | --- | --- |
| cyano | C=CCC(O)CC#N | C=CCC([OH2+])CC#N | 8.062 |
| H | C=CCC(C)O | C=CCC(C)[OH2+] | 8.459 |
| hydroxy | C=CCC(O)CO | C=CCC([OH2+])CO | 8.620 |
| methylthio | C=CCC(O)CSC | C=CCC([OH2+])CSC | 8.762 |
| formyl | C=CCC(O)CC=O | C=CCC([OH2+])CC=O | 8.795 |